Enthalpies of isomers (calculated, isolated molecules, 298.15 K):

C7H10 (±0.7 kJ/mol):

isomer: relative enthalpy (kJ/mol)
C#C[C@H]1C[C@@H]1CC: 1
C#C[C@H]1C[C@H]1CC: 0

C6H10O3 (±0.8 kJ/mol):

O=C[C@H](O)/C=C\CCO: 4
O=C[C@H](O)/C=C/CCO: 0

C11H11ClO2 (±3 kJ/mol):

O/C(=C\[C@H]1CO1)Cc1ccc(Cl)cc1: 160
O=C(/C=C/CCl)COc1ccccc1: 123
COc1ccc(/C=C/C(=O)CCl)cc1: 107
CO/C=C/C(=O)Cc1ccc(Cl)cc1: 102
O=C(/C=C/CO)Cc1ccc(Cl)cc1: 88
O=C(/C=C/Cc1ccccc1)OCCl: 47
Cc1ccc(COC(=O)/C=C/Cl)cc1: 40
COC(=O)C/C=C/c1ccc(Cl)cc1: 38
C/C=C/C(=O)OCc1ccc(Cl)cc1: 32
O=C(/C=C/c1ccccc1)OCCCl: 29
CCOC(=O)/C=C/c1ccc(Cl)cc1: 19
CC(=O)/C=C(\O)Cc1ccc(Cl)cc1: 0

C10H16O3 (±1 kJ/mol):

CC[C@H]1CCC(=O)[C@H](C(=O)OC)C1: 1
CC[C@H]1CCC(=O)[C@@H](C(=O)OC)C1: 0

C13H17ClN2O7S (±1.4 kJ/mol):

CO[C@H]1CO[C@H](OCNc2cc(Cl)cc3c2O[C@@H](S(C)(=O)=O)N3)O1: 12
CO[C@H]1CO[C@@H](OCNc2cc(Cl)cc3c2O[C@@H](S(C)(=O)=O)N3)O1: 9
CO[C@H]1CO[C@H](OCNc2cc(Cl)cc3c2O[C@H](S(C)(=O)=O)N3)O1: 7
CO[C@H]1CO[C@@H](OCNc2cc(Cl)cc3c2O[C@H](S(C)(=O)=O)N3)O1: 0

C8H8N6O6S2 (±4 kJ/mol):

CC(=O)[C@](Sc1cnno1)(n1ncnc1C(=O)O)S(N)(=O)=O: 254
NS(=O)(=O)c1oc(C(=O)NCC(=O)Nc2ncsn2)nc1O: 0

C18H32N4O2 (±1.4 kJ/mol):

O=C(O[C@H]1C[C@H]2CNCCC[C@H]2CN1)[C@]12CCCC[C@@H]1NCNC2: 18
O=C(O[C@H]1C[C@@H]2CNCCC[C@@H]2CN1)[C@]12CCCC[C@@H]1NCNC2: 11
O=C(O[C@H]1C[C@@H]2CNCCC[C@H]2CN1)[C@]12CCCC[C@H]1NCNC2: 9
O=C(O[C@H]1C[C@@H]2CNCCC[C@H]2CN1)[C@]12CCCC[C@@H]1NCNC2: 0

C6H5F2NS (±1.9 kJ/mol):

FC(F)c1ncccc1S: 7
FC(F)c1cccnc1S: 0